Calculated isomers (isolated molecules, 298.15 K)

C12H20F3N2O2P (±0.013 eV)

isomer: relative enthalpy (eV)
CP(C)[C@H]1C[C@]2(/C=N/O)CCC[C@H](OC(F)(F)F)[C@@H]2N1: 0.000
CP(C)[C@H]1C[C@]2(/C=N\O)CCC[C@H](OC(F)(F)F)[C@@H]2N1: 0.033
CP(C)[C@H]1C[C@]2(/C=N\O)CCC[C@H](OC(F)(F)F)[C@H]2N1: 0.102
CP(C)[C@H]1C[C@]2(/C=N/O)CCC[C@@H](OC(F)(F)F)[C@H]2N1: 0.166

C15H24N4O4S (±0.015 eV)

COc1cnnc(OC[C@H]2C[C@H](S(=O)(=O)NC3CCCC3)CN2)c1: 0.000
COc1cnnc(OC[C@H]2C[C@@H](S(=O)(=O)NC3CCCC3)CN2)c1: 0.059

C6H8F3N3O (±0.02 eV)

Cc1n[nH]c(O[C@H](C)C(F)(F)F)n1: 0.000
CN(C)c1cc(OC(F)(F)F)n[nH]1: 0.978

C9H12O2Si (±0.02 eV)

O=C(O)[C@H](C[SiH3])c1ccccc1: 0.000
O=C(C[SiH3])OCc1ccccc1: 0.313
C=C[C@H](O/C=C/[SiH3])c1ccco1: 2.897

C11H18F2 (±0.01 eV)

CC(C)[C@H]1CCC[C@@H]1/C=C/C(F)F: 0.000
CC(C)[C@H]1CCC[C@H]1/C=C/C(F)F: 0.015
CC(C)[C@H]1CCC[C@@H]1/C=C\C(F)F: 0.083
CC(C)[C@H]1CCC[C@H]1/C=C\C(F)F: 0.098

C7H13NO2 (±0.009 eV)

CC#CC[C@H](O)[C@@H](O)CN: 0.000
CC#CC[C@H](O)[C@H](O)CN: 0.021

C15H25N5O3 (±0.014 eV)

CC[C@H]1[C@H](OC)OC[C@@H]1N[C@H](N)c1cc(/C=N/O)cc(NN)c1: 0.000
CC[C@H]1[C@@H](OC)OC[C@H]1N[C@H](N)c1cc(/C=N/O)cc(NN)c1: 0.087
CC[C@H]1[C@@H](OC)OC[C@H]1N[C@H](N)c1cc(/C=N\O)cc(NN)c1: 0.115
CC[C@H]1[C@H](OC)OC[C@H]1N[C@@H](N)c1cc(/C=N/O)cc(NN)c1: 0.119

C12H13NO2 (±0.011 eV)

CC(=O)N[C@@H]1C=C[C@H](c2ccco2)C=C1: 0.000
CC(=O)N[C@@H]1C=C[C@@H](c2ccco2)C=C1: 0.003